Geometry (computed, gas phase, Å, at the energy minimum)

27
C10H16O
H 0.220 -0.927 2.826
H -1.414 1.269 1.513
H -0.642 -2.611 1.398
H 0.383 -2.314 -1.763
H 1.212 -0.987 0.802
C -0.452 0.880 1.856
C -0.641 -0.608 2.233
H -0.205 1.433 2.764
H -1.726 -1.507 0.548
C 1.069 -1.840 -1.055
C 0.243 1.562 -2.159
C -0.754 -1.585 1.041
H 1.600 0.948 1.076
C 0.691 0.145 -1.779
H 0.007 1.763 -3.200
H -0.086 -0.437 -2.302
C 0.123 0.299 -0.405
H -1.514 -0.689 2.884
C -0.950 1.192 -1.178
H 1.810 -2.563 -0.725
C 0.362 -1.131 0.128
C 0.588 1.190 0.748
H 0.847 2.360 -1.735
H -1.737 0.649 -1.696
O 1.781 -0.764 -1.742
H 0.556 2.258 0.526
H -1.370 2.013 -0.604
SMILES: C1CC[C@@]23CC[C@H]2OC[C@@H]3C1

27
C10H16O
C -2.080 0.191 0.369
H 3.005 -0.092 -0.324
O 0.596 -1.076 -1.951
C 2.479 0.640 -0.930
H -1.355 -0.700 -2.576
C 0.465 0.445 -0.188
H -1.203 1.241 -1.282
H -2.459 -0.759 2.261
H -1.739 -1.826 1.072
H 1.891 1.783 0.965
C -1.716 -0.805 1.464
H -0.292 0.487 2.433
C 1.552 1.562 -0.044
H -2.261 1.165 0.831
C 1.136 0.147 -1.495
H 0.641 -1.624 0.433
C -0.815 -0.876 -1.645
C -0.321 -0.520 2.002
C -0.981 0.363 -0.672
H 1.301 2.485 -0.563
H -3.015 -0.098 -0.119
H 0.835 0.930 -2.206
C 0.709 -0.630 0.882
H -1.183 -1.796 -1.194
H 3.167 1.119 -1.621
H 1.714 -0.538 1.293
H -0.074 -1.216 2.804
SMILES: C1CC[C@@]23CC[C@H]2OC[C@H]3C1

28
C12H13NOS
S 0.666 -0.627 1.919
C -0.674 -2.691 0.636
C 1.461 1.615 -1.413
H -1.707 -0.164 3.826
H -0.410 -4.628 -0.139
H -0.668 -2.354 2.747
O -2.536 -0.564 0.821
H 3.600 1.737 -1.642
H -0.696 1.772 -1.562
H 3.475 3.118 -3.688
C 2.567 2.798 -3.194
H -2.925 -1.429 3.699
H -0.331 -4.479 1.700
C 0.260 2.031 -1.995
C 0.488 0.239 0.413
H -0.626 3.130 -3.606
H 2.536 0.616 0.186
C -0.462 -4.001 0.738
C 2.637 2.023 -2.043
H -0.811 -2.225 -0.331
C -2.009 -0.928 1.850
N 1.423 3.193 -3.755
C 0.298 2.802 -3.146
C 1.541 0.788 -0.209
H -3.301 0.207 3.112
H -0.525 0.351 0.047
C -0.752 -1.787 1.819
C -2.521 -0.542 3.209
SMILES: C=C[C@@H](S/C=C/c1ccncc1)C(C)=O

38
C15H20O3
C -1.686 0.006 -1.351
H 0.286 -2.566 -2.299
C -1.150 -1.283 1.773
H 1.272 -0.771 -3.693
H -2.510 0.237 -0.689
C -1.194 -1.292 -1.402
H -0.972 3.023 -4.021
C -0.059 0.736 -2.968
H -1.670 -3.351 -0.975
O 0.558 1.645 -3.767
C 0.074 2.973 -3.718
C 1.939 0.345 3.369
H 0.183 3.395 -2.717
H 2.638 1.134 3.086
C -0.894 -2.408 0.750
C -0.064 -0.969 2.759
C 0.893 0.147 2.275
H -0.384 1.758 2.977
H -1.537 2.020 -2.062
H 0.515 -1.873 2.947
C 1.590 -0.254 0.976
H -2.770 -2.160 -0.232
C -0.117 -1.562 -2.253
C 0.444 -0.566 -3.031
H 2.509 -0.570 3.534
H 0.681 3.538 -4.417
O -0.051 -3.246 0.977
C -1.128 1.024 -2.126
C 0.127 1.451 2.064
H 0.821 2.243 1.778
H -0.546 -0.645 3.682
H 2.089 -1.219 1.077
H -0.619 1.356 1.276
O -2.226 -0.723 1.755
C -1.738 -2.375 -0.501
H 2.339 0.493 0.714
H 1.470 0.630 4.311
H 0.890 -0.319 0.141
SMILES: COc1ccc(CC(=O)C(=O)CC(C)(C)C)cc1

35
C14H18N2S
N -4.399 0.208 0.388
C 2.689 0.124 -0.710
C -3.981 -2.525 0.927
C 3.845 1.068 -0.609
H -2.226 -1.836 1.860
H -4.842 -2.281 0.321
C 2.478 -0.619 0.613
H 2.913 -0.616 -1.487
H 1.552 1.356 -2.069
H 5.081 0.228 -2.094
H -1.581 2.774 0.654
C 4.952 1.000 -1.347
C 1.409 0.868 -1.104
H -0.801 -1.574 -0.002
H 1.134 -2.071 1.496
H -3.861 -3.541 1.270
C -2.117 0.717 0.947
H -3.891 3.362 -0.152
S -0.514 0.239 1.516
C -0.001 -0.845 0.127
H 3.378 -1.182 0.864
C -3.088 -1.588 1.255
C -3.201 -0.180 0.847
H 0.361 -0.801 -1.966
N -4.619 1.464 0.027
H 2.331 0.115 1.412
H 5.755 1.713 -1.226
H 3.748 1.857 0.132
C -3.637 2.355 0.145
C 1.281 -1.562 0.543
H -0.697 0.488 -1.424
H 1.220 1.656 -0.370
C -2.362 2.030 0.595
C 0.207 -0.067 -1.169
H 1.479 -2.333 -0.207
SMILES: C=Cc1nnccc1S[C@H]1CC[C@@H](C=C)CC1